Computed geometry (gas phase, Å, at the energy minimum)

49
C16H25N3O2S3
C 0.8585 -0.6470 -0.3681
H -4.1556 -0.3510 -0.2844
H -0.4544 -1.8427 2.5679
H -3.2046 1.4806 -2.1587
O -2.4673 -0.0105 2.5772
H 3.0159 -2.4604 -0.7051
H -1.2318 -3.2242 1.8038
H -1.8320 4.2480 0.8898
H 3.3301 -2.7378 1.0003
H -1.6818 -1.9010 -0.2230
C -0.4479 -0.2002 0.3005
N 0.9589 1.5365 -1.6264
H -2.6537 2.0854 1.9401
C -2.2279 3.4223 0.3274
H 2.7367 2.2846 -0.0964
H 0.6130 -3.4234 0.1822
C 1.5948 -1.5420 0.6574
N -2.7076 2.3030 0.9597
H 0.0092 1.7230 -3.4642
H -0.9933 0.4584 -0.3688
H 1.5735 1.7159 1.0802
C -2.9690 1.9587 -1.2241
C -2.3962 3.2477 -1.0241
H 3.1277 0.2933 2.0976
C 3.0035 -1.9898 0.2784
H -2.1472 3.9657 -1.7858
H 1.4826 0.7383 -3.4531
S 4.2804 -0.6801 0.2417
C -0.6109 -2.3500 1.6126
H 1.2794 -3.3397 1.7942
C -3.1355 1.4107 0.0243
H 1.5297 -1.6590 -2.1618
O -3.6855 -1.9662 1.6302
N -3.6292 0.1525 0.4127
C 0.7446 -2.7602 1.0397
H 1.6726 -0.9501 1.5734
H 0.0679 -2.3653 -1.4954
H 2.5157 0.2346 -1.3944
C 0.5794 0.9907 -2.8969
C 0.5829 -1.4233 -1.6719
S -0.4616 -0.5211 -2.8413
S -2.8362 -0.8333 1.4639
H 0.1605 1.9421 -1.1520
C 3.4608 0.6635 1.1305
C -1.3311 -1.3836 0.6735
C 1.6921 0.6013 -0.7753
H -0.2134 0.3579 1.2104
H 4.2707 1.3625 1.3356
C 2.3326 1.3847 0.3661
SMILES: O=S(=O)(Nc1ccc[nH]1)[C@@H]1CC[C@H]2CSCC[C@@H]3NCSC[C@@]23C1